Computed reaction enthalpies from bond strengths (isolated molecules, 298.15 K, bond dissociation enthalpies in kJ/mol, machine-learned potential, ±2 kJ/mol)

CC(C)N1CCC(C=O)C1 + ammonia, N → formamide, NC=O + CC(C)N1CCCC1: ΔH -34.8 kJ/mol
  broken: C-C in CC(C)N1CCC(C=O)C1 339.6, N-H in ammonia, N 448.6
  formed: C-N in formamide, NC=O 416.0, C-H in CC(C)N1CCCC1 407.0

COc1ccc(C(CBr)C(=O)O)cc1 + ammonia, N → COc1ccc(C(N)CBr)cc1 + formic acid, O=CO: ΔH 50.1 kJ/mol
  broken: C-C in COc1ccc(C(CBr)C(=O)O)cc1 323.2, N-H in ammonia, N 448.6
  formed: C-N in COc1ccc(C(N)CBr)cc1 310.1, C-H in formic acid, O=CO 411.6

FC(F)(F)c1nc(Br)c[nH]1 + water, O → OC(F)(F)F + Brc1c[nH]cn1: ΔH -6.2 kJ/mol
  broken: C-C in FC(F)(F)c1nc(Br)c[nH]1 468.8, O-H in water, O 496.4
  formed: C-O in OC(F)(F)F 479.6, C-H in Brc1c[nH]cn1 491.8

CCC(=O)OC(=O)Cc1ccc(C)cc1 + hydrogen bromide, Br → CCC(=O)Br + Cc1ccc(CC(=O)O)cc1: ΔH -1.1 kJ/mol
  broken: C-O in CCC(=O)OC(=O)Cc1ccc(C)cc1 382.6, Br-H in hydrogen bromide, Br 364.7
  formed: C-Br in CCC(=O)Br 292.5, O-H in Cc1ccc(CC(=O)O)cc1 455.9

CC(=O)CC1CN1 + hydrogen peroxide, OO → water, O + CC(=O)CC1NC1O: ΔH -284.4 kJ/mol
  broken: H-C in CC(=O)CC1CN1 436.8, O-O in hydrogen peroxide, OO 209.5
  formed: H-O in water, O 496.4, C-O in CC(=O)CC1NC1O 434.3

CC(=O)C(N)C(=O)OC[N+](=O)[O-] + hydrogen, [H][H] → acetaldehyde, CC=O + NCC(=O)OC[N+](=O)[O-]: ΔH -13.9 kJ/mol
  broken: C-C in CC(=O)C(N)C(=O)OC[N+](=O)[O-] 256.1, H-H in hydrogen, [H][H] 435.4
  formed: C-H in acetaldehyde, CC=O 372.9, C-H in NCC(=O)OC[N+](=O)[O-] 332.5